Computed vibrations of CS[C@H]1CC[C@H](C(C)=O)C1=O, C8H12O2S (isolated molecules, harmonic):

Frequencies (harmonic, cm-1): 52, 69, 86, 115, 148, 158, 170, 195, 243, 294, 320, 365, 450, 521, 554, 610, 657, 700, 717, 744, 814, 831, 890, 920, 966, 978, 988, 1012, 1042, 1061, 1094, 1142, 1174, 1183, 1206, 1238, 1241, 1291, 1323, 1351, 1357, 1362, 1398, 1472, 1476, 1485, 1486, 1492, 1501, 1762, 1782, 3043, 3049, 3064, 3076, 3087, 3101, 3117, 3119, 3138, 3142, 3152, 3167
Zero-point energy: 495 kJ/mol
Entropy at 298.15 K (vibrations below 60 cm^-1 counted as 60): 453.1 J/(mol K)
Rotational constants (GHz): 1.879, 0.659, 0.542